# Effects of one substituent (computed, isolated molecules, 298.15 K, ±0.02 eV)

## Bond dissociation enthalpy

| substituent | molecule | product | bond dissociation enthalpy (eV) |
| --- | --- | --- | --- |
| phenyl | NCc1ccc(-c2ccccc2)nn1 | NCc1c[c]c(-c2ccccc2)nn1 + [H] | 4.752 |
| mercapto | NCc1ccc(S)nn1 | NCc1c[c]c(S)nn1 + [H] | 4.827 |
| aminomethyl | NCc1ccc(CN)nn1 | NCc1[c]cc(CN)nn1 + [H] | 4.805 |
| chloro | NCc1ccc(Cl)nn1 | NCc1c[c]c(Cl)nn1 + [H] | 4.880 |
| trifluoromethyl | NCc1ccc(C(F)(F)F)nn1 | NCc1c[c]c(C(F)(F)F)nn1 + [H] | 4.879 |
| cyano | N#Cc1ccc(CN)nn1 | N#Cc1[c]cc(CN)nn1 + [H] | 4.876 |
| methyl | Cc1ccc(CN)nn1 | Cc1[c]cc(CN)nn1 + [H] | 4.790 |
| ethyl | CCc1ccc(CN)nn1 | CCc1[c]cc(CN)nn1 + [H] | 4.790 |

## Proton affinity

| substituent | molecule | product | proton affinity (eV) |
| --- | --- | --- | --- |
| ethynyl | C#CCC(=O)OCC(F)(F)F | C#CCC(=O)[OH+]CC(F)(F)F | 7.407 |
| methylthio | CSCC(=O)OCC(F)(F)F | CSCC(=O)[OH+]CC(F)(F)F | 7.615 |
| methoxy | COCC(=O)OCC(F)(F)F | COCC(=O)[OH+]CC(F)(F)F | 7.715 |
| chloro | O=C(CCl)OCC(F)(F)F | O=C(CCl)[OH+]CC(F)(F)F | 7.240 |
| bromo | O=C(CBr)OCC(F)(F)F | O=C(CBr)[OH+]CC(F)(F)F | 7.285 |
| hydroxy | O=C(CO)OCC(F)(F)F | O=C(CO)[OH+]CC(F)(F)F | 7.475 |
| cyano | N#CCC(=O)OCC(F)(F)F | N#CCC(=O)[OH+]CC(F)(F)F | 6.966 |
| fluoro | O=C(CF)OCC(F)(F)F | O=C(CF)[OH+]CC(F)(F)F | 7.183 |